## Enthalpies of homolysis, calculated (isolated molecules, 298.15 K, some bonds left out, ±1.8 kJ/mol)

### CC(Br)N=O

bond: radicals formed; enthalpy of homolysis (kJ/mol)
C-N: C[CH]Br + [N]=O; 154.4
C-Br: C[CH]N=O + bromine atom, [Br]; 159.3
C-C: methyl radical, [CH3] + O=N[CH]Br; 259.4
C-H: C[C](Br)N=O + hydrogen atom, [H]; 299.1
C-H: [CH2]C(Br)N=O + hydrogen atom, [H]; 418.3

### CC(C#N)N=O

C-N: C[CH]C#N + [N]=O; 114.0
C-C: methyl radical, [CH3] + N#C[CH]N=O; 253.3
C-H: C[C](C#N)N=O + hydrogen atom, [H]; 280.7
C-C: C[CH]N=O + [C]#N; 352.8

### CC(C)C(CO)N=O

C-N: CC(C)[CH]CO + [N]=O; 168.7
C-C: CC(C)[CH]N=O + [CH2]O; 236.3
C-C: isopropyl radical, C[CH]C + O=N[CH]CO; 243.0
C-H: CC(C)[C](CO)N=O + hydrogen atom, [H]; 284.3
C-O: [CH2]C(N=O)C(C)C + hydroxyl radical, [OH]; 382.3
C-H: CC(C)C([CH]O)N=O + hydrogen atom, [H]; 384.7
C-H: [CH2]C(C)C(CO)N=O + hydrogen atom, [H]; 425.4
O-H: CC(C)C(C[O])N=O + hydrogen atom, [H]; 445.2

### CC(C)CC(CF)N=O

C-N: CC(C)C[CH]CF + [N]=O; 164.3
C-C: CC(C)C[CH]N=O + [CH2]F; 253.7
C-C: [CH2]C(C)C + O=N[CH]CF; 255.5
C-H: CC(C)C[C](CF)N=O + hydrogen atom, [H]; 287.9
C-C: methyl radical, [CH3] + C[CH]CC(CF)N=O; 370.0
C-H: C[C](C)CC(CF)N=O + hydrogen atom, [H]; 406.6
C-H: CC(C)CC([CH]F)N=O + hydrogen atom, [H]; 408.6
C-H: CC(C)[CH]C(CF)N=O + hydrogen atom, [H]; 411.1
C-H: [CH2]C(C)CC(CF)N=O + hydrogen atom, [H]; 426.8

### CC(C)N=O

C-N: isopropyl radical, C[CH]C + [N]=O; 168.7
C-C: methyl radical, [CH3] + C[CH]N=O; 250.4
C-H: C[C](C)N=O + hydrogen atom, [H]; 282.9

### CC(CC#N)N=O

C-N: C[CH]CC#N + [N]=O; 167.6
C-C: C[CH]N=O + [CH2]C#N; 217.3
C-C: methyl radical, [CH3] + N#CC[CH]N=O; 261.5
C-H: C[C](CC#N)N=O + hydrogen atom, [H]; 291.1

### CC(CC(=O)O)N=O

C-N: C[CH]CC(=O)O + [N]=O; 166.3
C-C: C[CH]N=O + [CH2]C(=O)O; 231.2
C-C: methyl radical, [CH3] + O=N[CH]CC(=O)O; 254.4
C-H: C[C](CC(=O)O)N=O + hydrogen atom, [H]; 288.6
C-H: CC([CH]C(=O)O)N=O + hydrogen atom, [H]; 400.1
C-O: CC(C[C]=O)N=O + hydroxyl radical, [OH]; 459.9
O-H: CC(CC([O])=O)N=O + hydrogen atom, [H]; 460.1

### CC(CCO)N=O

C-N: C[CH]CCO + [N]=O; 169.4
C-C: C[CH]N=O + [CH2]CO; 249.7
C-C: methyl radical, [CH3] + O=N[CH]CCO; 251.3
C-H: C[C](CCO)N=O + hydrogen atom, [H]; 280.7
C-O: [CH2]CC(C)N=O + hydroxyl radical, [OH]; 395.4
C-H: CC(C[CH]O)N=O + hydrogen atom, [H]; 398.4
O-H: CC(CC[O])N=O + hydrogen atom, [H]; 440.9